Geometry (computed, gas phase, Å, at the energy minimum)

NC(=O)[C@H]1CNCC[C@@H]1S(=O)(=O)C1(C(N)=O)CCC1, C11H19N3O4S

38
NC(=O)[C@H]1CNCC[C@@H]1S(=O)(=O)C1(C(N)=O)CCC1 C11H19N3O4S
N 0.75 -2.39 1.87
C 1.71 -1.50 1.55
O 2.90 -1.73 1.71
C 1.20 -0.20 0.93
C 2.21 0.95 1.14
N 3.41 0.85 0.33
C 3.09 0.76 -1.09
C 2.19 -0.43 -1.42
C 0.92 -0.46 -0.56
S -0.31 0.66 -1.23
O 0.08 2.03 -1.04
O -0.62 0.20 -2.57
C -1.79 0.38 -0.26
C -2.06 -1.11 -0.11
N -2.36 -1.75 -1.26
O -2.01 -1.67 0.97
C -2.98 1.20 -0.86
C -3.37 1.59 0.59
C -1.96 1.18 1.05
H 1.03 -3.27 2.26
H -0.23 -2.18 1.75
H 0.27 0.05 1.44
H 2.49 0.97 2.19
H 1.71 1.89 0.89
H 3.91 0.02 0.62
H 2.62 1.69 -1.39
H 4.02 0.67 -1.65
H 1.92 -0.43 -2.48
H 2.73 -1.35 -1.22
H 0.43 -1.43 -0.68
H -2.18 -1.30 -2.14
H -2.45 -2.75 -1.22
H -2.62 2.05 -1.43
H -3.70 0.63 -1.45
H -3.66 2.63 0.74
H -4.13 0.93 0.99
H -1.88 0.59 1.96
H -1.27 2.02 1.08

Rotational constants (GHz): 0.548, 0.315, 0.264

N#CCC(=N)OCc1ccccc1, C10H10N2O

23
N#CCC(=N)OCc1ccccc1 C10H10N2O
N -1.13 -2.00 -4.54
C -1.46 -1.85 -3.45
C -1.85 -1.61 -2.06
C -1.29 -0.32 -1.51
N -0.54 0.53 -2.09
O -1.73 -0.17 -0.25
C -1.25 0.99 0.46
C 0.11 0.75 1.06
C 0.24 -0.08 2.17
C 1.49 -0.31 2.74
C 2.62 0.29 2.19
C 2.49 1.11 1.08
C 1.24 1.34 0.51
H -1.50 -2.44 -1.44
H -2.93 -1.59 -1.98
H -0.33 0.24 -3.04
H -1.99 1.14 1.24
H -1.24 1.84 -0.21
H -0.64 -0.54 2.61
H 1.58 -0.96 3.60
H 3.59 0.11 2.63
H 3.37 1.58 0.65
H 1.14 1.96 -0.37

Rotational constants (GHz): 1.734, 0.393, 0.373

CP(C)[C@H]1C(=O)OC[C@@H]1[N+](=O)[O-], C6H10NO4P

22
CP(C)[C@H]1C(=O)OC[C@@H]1[N+](=O)[O-] C6H10NO4P
C 1.67 1.89 1.19
P 0.60 1.52 -0.24
C -1.03 1.93 0.51
C 0.61 -0.35 -0.13
C -0.12 -0.87 1.09
O 0.22 -0.81 2.24
O -1.31 -1.40 0.71
C -1.49 -1.32 -0.70
C -0.12 -1.00 -1.28
N 0.52 -2.30 -1.72
O 0.05 -2.80 -2.73
O 1.43 -2.77 -1.05
H 2.70 1.60 0.96
H 1.65 2.97 1.37
H 1.35 1.37 2.09
H -1.85 1.65 -0.16
H -1.18 1.47 1.48
H -1.07 3.02 0.62
H 1.66 -0.64 -0.09
H -1.90 -2.26 -1.06
H -2.20 -0.51 -0.92
H -0.17 -0.41 -2.19

Rotational constants (GHz): 1.337, 0.591, 0.560

N#CN(CO)C[C@]1(C(F)F)CNC[C@H](S)[C@H]1NO, C9H16F2N4O2S

34
N#CN(CO)C[C@]1(C(F)F)CNC[C@H](S)[C@H]1NO C9H16F2N4O2S
N -4.28 1.37 -0.39
C -3.38 0.67 -0.60
N -2.36 -0.15 -0.88
C -2.72 -1.28 -1.72
O -3.39 -2.30 -1.04
C -1.39 -0.40 0.20
C 0.01 0.17 -0.08
C -0.06 1.69 -0.27
F -0.40 2.02 -1.55
F -1.02 2.24 0.53
C 0.60 -0.49 -1.34
N 1.99 -0.19 -1.61
C 2.85 -0.52 -0.49
C 2.40 0.12 0.83
S 3.48 -0.48 2.16
C 0.92 -0.20 1.11
N 0.42 0.32 2.38
O 0.88 1.67 2.53
H -3.30 -0.89 -2.55
H -1.80 -1.72 -2.10
H -4.28 -2.00 -0.83
H -1.30 -1.48 0.33
H -1.77 0.01 1.13
H 0.87 2.20 -0.04
H 0.52 -1.57 -1.21
H 0.01 -0.22 -2.21
H 2.11 0.78 -1.89
H 3.87 -0.22 -0.71
H 2.85 -1.61 -0.37
H 2.54 1.20 0.77
H 3.28 0.55 2.99
H 0.85 -1.29 1.21
H 0.92 -0.18 3.11
H 0.06 2.16 2.59

Rotational constants (GHz): 0.625, 0.249, 0.231

N#CN(CO)C[C@]1(C(F)F)CNC[C@H](S)[C@@H]1NO, C9H16F2N4O2S

34
N#CN(CO)C[C@]1(C(F)F)CNC[C@H](S)[C@@H]1NO C9H16F2N4O2S
N 0.41 3.27 -1.68
C 0.94 2.54 -0.95
N 1.53 1.72 -0.08
C 2.67 2.28 0.66
O 2.74 1.74 1.94
C 1.53 0.29 -0.37
C 0.36 -0.51 0.25
C 0.56 -0.50 1.76
F 0.11 0.66 2.32
F -0.12 -1.50 2.40
C 0.50 -1.95 -0.30
N -0.61 -2.85 -0.04
C -1.90 -2.28 -0.40
C -2.13 -0.90 0.23
S -3.82 -0.29 -0.09
C -1.02 0.08 -0.17
N -0.95 0.38 -1.61
O -1.86 1.43 -1.94
H 2.55 3.36 0.66
H 3.60 2.01 0.17
H 1.93 1.96 2.41
H 2.47 -0.11 0.03
H 1.52 0.14 -1.44
H 1.61 -0.61 2.03
H 0.63 -1.87 -1.38
H 1.42 -2.41 0.09
H -0.61 -3.11 0.93
H -2.68 -2.96 -0.08
H -1.97 -2.21 -1.49
H -2.11 -1.01 1.31
H -3.55 0.37 -1.22
H -1.17 1.03 0.33
H -1.30 -0.40 -2.15
H -1.27 2.19 -2.10

Rotational constants (GHz): 0.516, 0.334, 0.257